## Electron affinities of radicals (calculated, gas phase, 298.15 K, ±3 kJ/mol)

radical: anion, electron affinity (kJ/mol)
CC(C=O)Oc1cc([NH])n[nH]1: CC(C=O)Oc1cc([NH-])n[nH]1, 147.4
CC(CB(O)O)c1c[nH]c(C(=O)[CH]O)c1Cl: CC(CB(O)O)c1c[nH]c(C(=O)[CH-]O)c1Cl, 183.6
CC(C=O)OC1=CC(N)=N[N]1: CC(C=O)Oc1cc(N)n[n-]1, 222.9
CC(CB(O)O)c1c[nH]c(C(=O)C[O])c1Cl: CC(CB(O)O)c1c[nH]c(C(=O)C[O-])c1Cl, 225.1
C[C](C=O)Oc1cc(N)n[nH]1: C[C-](C=O)Oc1cc(N)n[nH]1, 227.3
CC(CB([O])O)c1c[nH]c(C(=O)CO)c1Cl: CC(CB([O-])O)c1c[nH]c(C(=O)CO)c1Cl, 315.3
CC(CB(O)O)C1=C[N]C(C(=O)CO)=C1Cl: CC(CB(O)O)c1c[n-]c(C(=O)CO)c1Cl, 334.2